Relaxed molecules, computed positions (Å). Atoms in no particular order

Positions:
H1 -2.526 -1.034 -0.164
N2 -0.860 -0.338 0.856
H3 1.714 0.494 -1.888
F4 1.558 2.403 -1.308
F5 3.160 1.118 -0.638
C6 -1.969 -1.264 0.738
H7 -2.618 -1.138 1.600
H8 -0.454 -0.211 1.764
N9 1.069 0.637 0.054
H10 -1.637 -2.301 0.682
C11 1.858 1.108 -1.008
O12 -0.295 -0.567 -1.334
C13 -0.059 -0.130 -0.227
H14 1.059 1.221 0.874

Bonds of each atom but hydrogen, with their lengths:
N2: C6 1.450, H8 1.003, C13 1.363
F4: C11 1.363
F5: C11 1.354
C6: H1 1.085, N2 1.450, H7 1.086, H10 1.090
N9: C11 1.404, C13 1.393, H14 1.007
C11: H3 1.083, F4 1.363, F5 1.354, N9 1.404
O12: C13 1.213
C13: N2 1.363, N9 1.393, O12 1.213

Double bond: O12=C13

SMILES: CNC(=O)NC(F)F

Atoms in the order of the SMILES: C6, N2, C13, O12, N9, C11, F4, F5

Positions:
H1 0.011 4.134 -1.392
H2 -2.075 -2.248 -1.994
C3 -0.153 -1.355 -1.549
H4 1.622 0.048 2.663
H5 -0.075 -1.897 2.984
C6 1.251 -0.077 0.409
H7 0.174 -1.025 -2.523
H8 -2.239 -2.767 0.643
C9 -1.304 -2.011 -1.277
C10 -0.235 -1.916 0.731
C11 -1.264 2.908 -0.157
H12 2.289 0.113 0.131
C13 0.681 -1.334 -0.307
H14 1.519 -2.026 -0.453
C15 1.120 -0.486 1.869
H16 -2.175 3.479 -0.091
C17 -0.117 3.226 -0.825
C18 -1.377 -2.345 0.151
C19 0.251 -1.501 2.035
C20 0.481 1.173 0.097
C21 0.884 2.226 -0.676
H22 1.866 2.278 -1.122
S23 -1.133 1.405 0.653

Bonds of each atom but hydrogen, with their lengths:
C3: H7 1.079, C9 1.352, C13 1.496
C6: H12 1.091, C13 1.555, C15 1.522, C20 1.501
C9: H2 1.079, C3 1.352, C18 1.468
C10: C13 1.502, C18 1.351, C19 1.452
C11: H16 1.077, C17 1.365, S23 1.712
C13: C3 1.496, C6 1.555, C10 1.502, H14 1.097
C15: H4 1.081, C6 1.522, C19 1.346
C17: H1 1.078, C11 1.365, C21 1.423
C18: H8 1.079, C9 1.468, C10 1.351
C19: H5 1.079, C10 1.452, C15 1.346
C20: C6 1.501, C21 1.367, S23 1.723
C21: C17 1.423, C20 1.367, H22 1.080
S23: C11 1.712, C20 1.723

Double bonds: C3=C9, C10=C18, C15=C19
Aromatic bonds: C11:C17, C11:S23, C17:C21, C20:C21, C20:S23

SMILES: C1=C[C@@H]2C(=C1)C=C[C@@H]2c1cccs1

Atoms in the order of the SMILES: C9, C3, C13, C10, C18, C19, C15, C6, C20, C21, C17, C11, S23

Positions:
H1 0.308 -0.024 -0.109
H2 -0.413 -1.355 -4.281
H3 3.700 1.192 2.652
C4 -1.856 0.278 -0.322
H5 -0.032 1.130 -4.399
H6 -0.167 -1.582 3.696
H7 -2.925 0.405 -2.103
C8 -0.952 0.774 -3.963
C9 -0.856 0.066 -2.630
C10 1.884 -1.066 4.102
C11 -1.178 -0.701 -3.895
H12 1.996 -1.785 4.904
N13 2.959 -0.314 3.836
C14 2.830 0.578 2.853
C15 1.673 0.754 2.104
H16 0.140 -0.069 -2.239
H17 -2.189 -1.065 -4.001
C18 -0.633 0.102 0.434
C19 0.676 -0.961 3.431
H20 -2.749 0.419 0.273
H21 -1.810 1.411 -4.120
C22 -1.942 0.265 -1.663
H23 1.626 1.512 1.335
N24 -0.658 0.083 1.715
C25 0.565 -0.042 2.390

Bonds of each atom but hydrogen, with their lengths:
C4: C18 1.449, H20 1.082, C22 1.344
C8: H5 1.079, C9 1.512, C11 1.494, H21 1.080
C9: C8 1.512, C11 1.514, H16 1.078, C22 1.468
C10: H12 1.083, N13 1.339, C19 1.386
C11: H2 1.078, C8 1.494, C9 1.514, H17 1.080
N13: C10 1.339, C14 1.334
C14: H3 1.084, N13 1.334, C15 1.389
C15: C14 1.389, H23 1.081, C25 1.394
C18: H1 1.094, C4 1.449, N24 1.281
C19: H6 1.080, C10 1.386, C25 1.393
C22: C4 1.344, H7 1.086, C9 1.468
N24: C18 1.281, C25 1.402
C25: C15 1.394, C19 1.393, N24 1.402

Double bonds: C4=C22, C18=N24
Aromatic bonds: C10:N13, C10:C19, N13:C14, C14:C15, C15:C25, C19:C25

SMILES: C(=C/C1CC1)/C=N/c1ccncc1

Atoms in the order of the SMILES: C4, C22, C9, C11, C8, C18, N24, C25, C19, C10, N13, C14, C15

Positions:
H1 1.259 -0.773 -2.465
O2 -0.806 -0.734 0.797
H3 -1.029 -1.344 2.709
N4 2.515 0.375 0.086
H5 -1.952 0.755 -0.057
H6 -0.602 0.855 -2.100
C7 -1.135 -0.429 2.132
C8 0.974 -0.449 -1.466
C9 -0.469 0.007 -1.427
C10 -0.916 0.399 -0.037
H11 -1.099 -0.807 -1.791
O12 1.837 0.648 -1.126
H13 -2.166 -0.070 2.213
H14 -0.293 1.213 0.351
H15 -0.464 0.333 2.539
O16 3.195 1.279 0.397
H17 1.149 -1.256 -0.757

Bonds of each atom but hydrogen, with their lengths:
O2: C7 1.408, C10 1.411
N4: O12 1.415, O16 1.173
C7: O2 1.408, H3 1.087, H13 1.095, H15 1.094
C8: H1 1.088, C9 1.514, O12 1.437, H17 1.088
C9: H6 1.091, C8 1.514, C10 1.512, H11 1.092
C10: O2 1.411, H5 1.096, C9 1.512, H14 1.096
O12: N4 1.415, C8 1.437
O16: N4 1.173

Double bond: N4=O16

SMILES: COCCCON=O

Atoms in the order of the SMILES: C7, O2, C10, C9, C8, O12, N4, O16

Positions:
C1 -1.573 1.667 0.057
H2 -1.027 -0.799 0.459
C3 -0.454 0.849 -0.567
Cl4 1.670 -1.583 1.748
H5 -2.370 1.757 -0.681
N6 -0.434 -0.471 -0.285
H7 2.720 -1.738 -0.347
C8 1.921 -1.113 0.040
H9 0.856 -1.035 -1.794
C10 0.647 -1.302 -0.758
H11 0.327 -2.341 -0.718
S12 -2.364 1.002 1.542
O13 0.345 1.385 -1.317
H14 2.228 -0.073 0.034
H15 -1.185 2.665 0.238
H16 -1.305 1.131 2.350

Bonds of each atom but hydrogen, with their lengths:
C1: C3 1.520, H5 1.090, S12 1.809, H15 1.086
C3: C1 1.520, N6 1.350, O13 1.220
Cl4: C8 1.789
N6: H2 1.006, C3 1.350, C10 1.443
C8: Cl4 1.789, H7 1.086, C10 1.515, H14 1.084
C10: N6 1.443, C8 1.515, H9 1.090, H11 1.088
S12: C1 1.809, H16 1.338
O13: C3 1.220

Double bond: C3=O13

SMILES: O=C(CS)NCCCl

Atoms in the order of the SMILES: O13, C3, C1, S12, N6, C10, C8, Cl4

Positions:
O1 0.136 -0.067 1.068
C2 1.204 0.444 0.451
C3 -1.394 -0.487 -0.853
H4 2.328 0.148 2.245
C5 2.470 0.108 1.169
H6 -0.183 0.651 -1.764
H7 2.748 -0.911 0.903
H8 -1.858 -0.196 1.208
C9 -1.145 0.200 0.493
O10 -2.733 -0.759 -0.917
H11 -2.960 -0.820 -1.850
H12 -1.288 1.272 0.371
F13 -0.688 -1.678 -0.843
O14 -1.034 0.229 -1.957
H15 3.254 0.785 0.852
O16 1.143 1.080 -0.577

Bonds of each atom but hydrogen, with their lengths:
O1: C2 1.335, C9 1.429
C2: O1 1.335, C5 1.494, O16 1.210
C3: C9 1.532, O10 1.368, F13 1.385, O14 1.364
C5: C2 1.494, H4 1.086, H7 1.089, H15 1.083
C9: O1 1.429, C3 1.532, H8 1.085, H12 1.088
O10: C3 1.368, H11 0.962
F13: C3 1.385
O14: C3 1.364, H6 0.969
O16: C2 1.210

Double bond: C2=O16

SMILES: CC(=O)OCC(O)(O)F

Atoms in the order of the SMILES: C5, C2, O16, O1, C9, C3, O10, O14, F13

Positions:
H1 0.077 0.218 -1.774
Br2 -3.574 1.042 2.167
H3 3.753 -0.265 -1.945
H4 -0.194 -1.458 -1.273
C5 2.698 -0.041 -1.888
H6 -3.005 -0.898 0.496
H7 -1.394 -0.026 2.674
H8 2.345 0.838 -2.411
C9 -1.667 0.709 1.922
H10 2.239 -1.708 -0.714
O11 0.751 1.122 0.643
H12 1.646 1.046 0.297
C13 -1.407 0.191 0.525
O14 -2.075 -1.030 0.285
H15 -1.708 0.953 -0.201
C16 1.853 -0.831 -1.224
C17 0.389 -0.559 -1.074
H18 -1.165 1.652 2.099
H19 0.362 -0.872 1.055
C20 0.077 -0.088 0.343

Bonds of each atom but hydrogen, with their lengths:
Br2: C9 1.951
C5: H3 1.080, H8 1.082, C16 1.334
C9: Br2 1.951, H7 1.086, C13 1.512, H18 1.083
O11: H12 0.963, C20 1.417
C13: C9 1.512, O14 1.412, H15 1.095, C20 1.521
O14: H6 0.963, C13 1.412
C16: C5 1.334, H10 1.085, C17 1.497
C17: H1 1.091, H4 1.090, C16 1.497, C20 1.525
C20: O11 1.417, C13 1.521, C17 1.525, H19 1.097

Double bond: C5=C16

SMILES: C=CC[C@@H](O)[C@@H](O)CBr

Atoms in the order of the SMILES: C5, C16, C17, C20, O11, C13, O14, C9, Br2

Positions:
C1 -2.181 0.898 0.482
H2 -3.119 1.049 1.009
C3 -1.817 -0.375 0.263
H4 0.966 -2.057 -1.940
H5 -2.435 -1.200 0.585
C6 2.677 -2.765 0.752
O7 -0.305 -2.047 -0.321
H8 0.931 -3.527 -0.901
H9 2.292 -1.007 -0.258
C10 -0.539 -0.726 -0.373
H11 -1.109 3.530 -2.015
H12 -0.785 1.799 -2.189
H13 -2.183 4.627 0.379
O14 2.363 -3.922 0.940
C15 -1.426 2.532 -1.710
P16 -1.239 2.412 0.115
H17 4.629 -2.736 1.578
H18 3.406 -1.947 2.564
H19 -2.461 2.381 -2.019
H20 4.046 -1.116 1.136
C21 0.943 -2.444 -0.926
H22 -3.482 3.458 0.085
O23 0.235 0.067 -0.868
H24 -2.704 3.563 1.680
C25 3.762 -2.083 1.546
N26 2.072 -1.984 -0.199
C27 -2.538 3.622 0.605

Bonds of each atom but hydrogen, with their lengths:
C1: H2 1.086, C3 1.342, P16 1.821
C3: C1 1.342, H5 1.080, C10 1.470
C6: O14 1.214, C25 1.508, N26 1.371
O7: C10 1.343, C21 1.443
C10: C3 1.470, O7 1.343, O23 1.214
O14: C6 1.214
C15: H11 1.091, H12 1.085, P16 1.838, H19 1.091
P16: C1 1.821, C15 1.838, C27 1.842
C21: H4 1.086, O7 1.443, H8 1.083, N26 1.419
O23: C10 1.214
C25: C6 1.508, H17 1.086, H18 1.087, H20 1.088
N26: C6 1.371, H9 1.003, C21 1.419
C27: H13 1.090, P16 1.842, H22 1.090, H24 1.089

Double bonds: C1=C3, C6=O14, C10=O23

SMILES: CC(=O)NCOC(=O)/C=C\P(C)C

Atoms in the order of the SMILES: C25, C6, O14, N26, C21, O7, C10, O23, C3, C1, P16, C15, C27